Bonds broken and formed (calculated, gas phase, 298.15 K, bond dissociation enthalpies in kcal/mol, ±0.5 kcal/mol):

C=CCC=C=CC + CCl → CC=C=CC + C=CCCl: ΔH -1.0 kcal/mol
  broken: C-C in C=CCC=C=CC 64.0, C-Cl in CCl 83.6
  formed: C-C in CC=C=CC 79.2, C-Cl in C=CCCl 69.4